# Electron affinities of radicals, calculated (isolated molecules, 298.15 K, from a machine-learned potential, ±0.02 eV)

radical	anion	electron affinity (eV)
CCC(=O)[C]1CO1	CCC(=O)[C-]1CO1	1.461
CC(C)C(=O)[C]1CO1	CC(C)C(=O)[C-]1CO1	1.514
C=CCC(=O)[C]1CO1	C=CCC(=O)[C-]1CO1	1.592
C=CC(=O)[C]1CO1	C=CC(=O)[C-]1CO1	1.694
C[C](C)C(=O)C1CO1	C[C-](C)C(=O)C1CO1	1.740
C[CH]C(=O)C1CO1	C[CH-]C(=O)C1CO1	1.819
CC(=O)NC(=O)[C]1CO1	CC(=O)NC(=O)[C-]1CO1	1.988
C=C[CH]C(=O)C1CO1	C=C[CH-]C(=O)C1CO1	2.009
CC(=O)OC(=O)[C]1CO1	CC(=O)OC(=O)[C-]1CO1	2.094
[CH2]C(=O)NC(=O)C1CO1	[CH2-]C(=O)NC(=O)C1CO1	2.280
[CH2]C(=O)OC(=O)C1CO1	[CH2-]C(=O)OC(=O)C1CO1	2.676
CC(=O)[N]C(=O)C1CO1	CC(=O)[N-]C(=O)C1CO1	3.708